Geometry and vibrations of COc1ccc(C(=N)CC2CCC2)cc1, C13H17NO, computed (gas phase, Å, at the energy minimum)

Harmonic vibrations (cm^-1): 24, 45, 55, 81, 110, 134, 145, 196, 247, 284, 290, 313, 349, 410, 423, 484, 489, 511, 567, 600, 645, 675, 701, 740, 775, 799, 821, 827, 857, 887, 909, 917, 937, 954, 971, 986, 1002, 1014, 1031, 1067, 1082, 1124, 1131, 1138, 1183, 1188, 1199, 1210, 1214, 1215, 1256, 1261, 1268, 1274, 1288, 1295, 1322, 1332, 1349, 1391, 1405, 1457, 1480, 1482, 1490, 1496, 1507, 1517, 1518, 1555, 1618, 1659, 1664, 3023, 3031, 3050, 3050, 3061, 3069, 3080, 3091, 3113, 3120, 3134, 3159, 3196, 3200, 3217, 3222, 3455
Zero-point energy: 173.1 kcal/mol
Entropy at 298.15 K (vibrations below 60 cm^-1 counted as 60): 498.5 J/(mol K)
Rotational constants (GHz): 1.202, 0.282, 0.250

32
C13H17NO
C -0.8915 2.7941 -1.4569
C 1.6299 0.6647 0.3669
H -3.0024 1.1058 0.6050
O -3.2127 3.0079 -1.3353
C 0.2986 2.2291 -1.0520
H 1.2327 2.5295 -1.5029
H 0.9651 -0.3533 2.1466
H 2.6332 -0.6602 1.6890
H -0.9215 3.5463 -2.2321
C -0.8760 0.8646 0.5285
H 0.2071 -1.6875 0.1499
H -4.6394 1.5575 -0.9275
C -2.0889 1.4282 0.1308
C 1.3168 -3.1467 1.3129
H -4.4683 2.8293 0.3078
H 3.5139 0.6686 0.2411
C 1.7636 -3.7872 -0.0195
C 0.3300 1.2493 -0.0473
H 3.1920 -2.1482 -0.2729
C 1.6238 -0.5272 1.2929
H 1.9616 -2.1148 -1.5503
H -0.8969 0.1147 1.3061
N 2.7027 1.1667 -0.1203
H 2.1376 -3.1229 2.0311
C 1.2090 -1.7979 0.5683
H -5.2070 3.2074 -1.2633
H 0.4257 -3.5344 1.8021
C 2.1515 -2.3751 -0.5118
H 0.9111 -4.1761 -0.5740
C -2.0961 2.3959 -0.8665
H 2.5407 -4.5465 0.0162
C -4.4460 2.6187 -0.7627